Tautomeric equilibria (calculated, isolated molecules, 298.15 K, machine-learned potential, ±0.02 eV):

tautomer A	tautomer B	ΔH (A to B) (eV)	ΔG (A to B) (eV)
COC(=O)CC=CC(=O)CS(C)(=O)=O	COC(O)=CC=CC(O)=CS(C)(=O)=O	0.990	1.010
COC(=O)CC=CC(=O)CS(C)(=O)=O	COC(=O)C=CC=C(O)CS(C)(=O)=O	0.074	0.101
COC(=O)CC=CC(=O)CS(C)(=O)=O	COC(=O)C=CCC(O)=CS(C)(=O)=O	0.183	0.214
COC(=O)CC=CC(=O)CS(C)(=O)=O	COC(=O)C=CCC(=O)CS(C)(=O)=O	0.027	0.033
COC(=O)CC=CC(=O)CSC	COC(=O)CC=CC(O)=CSC	0.210	0.217
COC(=O)CC=CC(=O)CSC	COC(=O)C=CCC(=O)CSC	0.006	0.033
COC(=O)CC=CC(=O)CSC	COC(O)=CC=CC(O)=CSC	1.059	1.087
COC(=O)CC=CC(=O)CSC	COC(=O)C=CC=C(O)CSC	0.109	0.143
COC(=O)CC=CC(=O)C[N+](=O)[O-]	COC(O)=CC=CC(O)=C[N+](=O)[O-]	0.734	0.777
COC(=O)CC=CC(=O)C[N+](=O)[O-]	COC(=O)CC=CC(O)=C[N+](=O)[O-]	-0.073	-0.022
COC(=O)CC=CC(=O)C[N+](=O)[O-]	COC(O)=CC=CC(=O)C=[N+]([O-])O	1.158	1.186
COC(=O)CC=CC(=O)C[N+](=O)[O-]	COC(=O)CC=CC(O)=C=[N+]([O-])O	1.928	1.908